# Calculated bond lengths and angles of C[S@@](=O)[C@H](O)CCCO (gas phase, atoms numbered as in the SMILES, hydrogens last)

| bond | length (Å) |
| --- | --- |
| C1-S2 | 1.793 |
| S2=O3 | 1.497 |
| S2-C4 | 1.852 |
| C4-O5 | 1.402 |
| C4-C6 | 1.519 |
| C6-C7 | 1.529 |
| C7-C8 | 1.523 |
| C8-O9 | 1.414 |

| angle | value (degrees) |
| --- | --- |
| C1-S2-O3 | 105.8 |
| C1-S2-C4 | 96.7 |
| O3-S2-C4 | 101.3 |
| S2-C4-O5 | 105.0 |
| S2-C4-C6 | 109.4 |
| O5-C4-C6 | 113.3 |
| C4-C6-C7 | 113.4 |
| C6-C7-C8 | 114.8 |
| C7-C8-O9 | 112.8 |